## Bond dissociation enthalpy by substituent, computed (isolated molecules, 298.15 K, ±2 kJ/mol)

{"substituent": "cyclopropyl", "molecule": "Clc1c[nH]c2cc(C3CC3)ccc12", "product": "Clc1c[nH]c2[c]c(C3CC3)ccc12 + [H]", "bond_dissociation_enthalpy_kj_per_mol": 474.9}
{"substituent": "mercapto", "molecule": "Sc1ccc2c(Cl)c[nH]c2c1", "product": "Sc1[c]c2[nH]cc(Cl)c2cc1 + [H]", "bond_dissociation_enthalpy_kj_per_mol": 477.1}
{"substituent": "trifluoromethyl", "molecule": "FC(F)(F)c1ccc2c(Cl)c[nH]c2c1", "product": "FC(F)(F)c1[c]c2[nH]cc(Cl)c2cc1 + [H]", "bond_dissociation_enthalpy_kj_per_mol": 481.9}
{"substituent": "formyl", "molecule": "O=Cc1ccc2c(Cl)c[nH]c2c1", "product": "O=Cc1[c]c2[nH]cc(Cl)c2cc1 + [H]", "bond_dissociation_enthalpy_kj_per_mol": 480.1}
{"substituent": "methylsulfonyl", "molecule": "CS(=O)(=O)c1ccc2c(Cl)c[nH]c2c1", "product": "CS(=O)(=O)c1[c]c2[nH]cc(Cl)c2cc1 + [H]", "bond_dissociation_enthalpy_kj_per_mol": 484.4}
{"substituent": "nitro", "molecule": "O=[N+]([O-])c1ccc2c(Cl)c[nH]c2c1", "product": "O=[N+]([O-])c1[c]c2[nH]cc(Cl)c2cc1 + [H]", "bond_dissociation_enthalpy_kj_per_mol": 487.6}
{"substituent": "hydroxymethyl", "molecule": "OCc1ccc2c(Cl)c[nH]c2c1", "product": "OCc1[c]c2[nH]cc(Cl)c2cc1 + [H]", "bond_dissociation_enthalpy_kj_per_mol": 477.7}
{"substituent": "carboxy", "molecule": "O=C(O)c1ccc2c(Cl)c[nH]c2c1", "product": "O=C(O)c1[c]c2[nH]cc(Cl)c2cc1 + [H]", "bond_dissociation_enthalpy_kj_per_mol": 481.0}
{"substituent": "isopropyl", "molecule": "CC(C)c1ccc2c(Cl)c[nH]c2c1", "product": "CC(C)c1[c]c2[nH]cc(Cl)c2cc1 + [H]", "bond_dissociation_enthalpy_kj_per_mol": 474.2}
{"substituent": "methoxy", "molecule": "COc1ccc2c(Cl)c[nH]c2c1", "product": "COc1[c]c2[nH]cc(Cl)c2cc1 + [H]", "bond_dissociation_enthalpy_kj_per_mol": 477.1}
{"substituent": "acetyl", "molecule": "CC(=O)c1ccc2c(Cl)c[nH]c2c1", "product": "CC(=O)c1[c]c2[nH]cc(Cl)c2cc1 + [H]", "bond_dissociation_enthalpy_kj_per_mol": 474.3}
{"substituent": "methyl", "molecule": "Cc1ccc2c(Cl)c[nH]c2c1", "product": "Cc1[c]c2[nH]cc(Cl)c2cc1 + [H]", "bond_dissociation_enthalpy_kj_per_mol": 475.6}
{"substituent": "ethyl", "molecule": "CCc1ccc2c(Cl)c[nH]c2c1", "product": "CCc1[c]c2[nH]cc(Cl)c2cc1 + [H]", "bond_dissociation_enthalpy_kj_per_mol": 475.2}
{"substituent": "carbamoyl", "molecule": "NC(=O)c1ccc2c(Cl)c[nH]c2c1", "product": "NC(=O)c1[c]c2[nH]cc(Cl)c2cc1 + [H]", "bond_dissociation_enthalpy_kj_per_mol": 472.7}
{"substituent": "dimethylamino", "molecule": "CN(C)c1ccc2c(Cl)c[nH]c2c1", "product": "CN(C)c1[c]c2[nH]cc(Cl)c2cc1 + [H]", "bond_dissociation_enthalpy_kj_per_mol": 472.0}
{"substituent": "chloro", "molecule": "Clc1ccc2c(Cl)c[nH]c2c1", "product": "Clc1[c]c2[nH]cc(Cl)c2cc1 + [H]", "bond_dissociation_enthalpy_kj_per_mol": 483.3}
{"substituent": "vinyl", "molecule": "C=Cc1ccc2c(Cl)c[nH]c2c1", "product": "C=Cc1[c]c2[nH]cc(Cl)c2cc1 + [H]", "bond_dissociation_enthalpy_kj_per_mol": 475.7}
{"substituent": "cyano", "molecule": "N#Cc1ccc2c(Cl)c[nH]c2c1", "product": "N#Cc1[c]c2[nH]cc(Cl)c2cc1 + [H]", "bond_dissociation_enthalpy_kj_per_mol": 483.1}
{"substituent": "benzyl", "molecule": "Clc1c[nH]c2cc(Cc3ccccc3)ccc12", "product": "Clc1c[nH]c2[c]c(Cc3ccccc3)ccc12 + [H]", "bond_dissociation_enthalpy_kj_per_mol": 476.5}
{"substituent": "amino", "molecule": "Nc1ccc2c(Cl)c[nH]c2c1", "product": "Nc1[c]c2[nH]cc(Cl)c2cc1 + [H]", "bond_dissociation_enthalpy_kj_per_mol": 479.2}
{"substituent": "tert-butyl", "molecule": "CC(C)(C)c1ccc2c(Cl)c[nH]c2c1", "product": "CC(C)(C)c1[c]c2[nH]cc(Cl)c2cc1 + [H]", "bond_dissociation_enthalpy_kj_per_mol": 470.2}
{"substituent": "hydroxy", "molecule": "Oc1ccc2c(Cl)c[nH]c2c1", "product": "Oc1[c]c2[nH]cc(Cl)c2cc1 + [H]", "bond_dissociation_enthalpy_kj_per_mol": 481.0}
{"substituent": "methoxycarbonyl", "molecule": "COC(=O)c1ccc2c(Cl)c[nH]c2c1", "product": "COC(=O)c1[c]c2[nH]cc(Cl)c2cc1 + [H]", "bond_dissociation_enthalpy_kj_per_mol": 480.7}
{"substituent": "acetamido", "molecule": "CC(=O)Nc1ccc2c(Cl)c[nH]c2c1", "product": "CC(=O)Nc1[c]c2[nH]cc(Cl)c2cc1 + [H]", "bond_dissociation_enthalpy_kj_per_mol": 477.9}
{"substituent": "ethynyl", "molecule": "C#Cc1ccc2c(Cl)c[nH]c2c1", "product": "C#Cc1[c]c2[nH]cc(Cl)c2cc1 + [H]", "bond_dissociation_enthalpy_kj_per_mol": 481.1}
{"substituent": "aminomethyl", "molecule": "NCc1ccc2c(Cl)c[nH]c2c1", "product": "NCc1[c]c2[nH]cc(Cl)c2cc1 + [H]", "bond_dissociation_enthalpy_kj_per_mol": 476.1}
{"substituent": "fluoro", "molecule": "Fc1ccc2c(Cl)c[nH]c2c1", "product": "Fc1[c]c2[nH]cc(Cl)c2cc1 + [H]", "bond_dissociation_enthalpy_kj_per_mol": 487.2}
{"substituent": "bromo", "molecule": "Clc1c[nH]c2cc(Br)ccc12", "product": "Clc1c[nH]c2[c]c(Br)ccc12 + [H]", "bond_dissociation_enthalpy_kj_per_mol": 481.0}
{"substituent": "acetoxy", "molecule": "CC(=O)Oc1ccc2c(Cl)c[nH]c2c1", "product": "CC(=O)Oc1[c]c2[nH]cc(Cl)c2cc1 + [H]", "bond_dissociation_enthalpy_kj_per_mol": 476.5}
{"substituent": "methylthio", "molecule": "CSc1ccc2c(Cl)c[nH]c2c1", "product": "CSc1[c]c2[nH]cc(Cl)c2cc1 + [H]", "bond_dissociation_enthalpy_kj_per_mol": 472.5}
{"substituent": "H", "molecule": "Clc1c[nH]c2ccccc12", "product": "Clc1c[nH]c2[c]cccc12 + [H]", "bond_dissociation_enthalpy_kj_per_mol": 475.4}
{"substituent": "phenyl", "molecule": "Clc1c[nH]c2cc(-c3ccccc3)ccc12", "product": "Clc1c[nH]c2[c]c(-c3ccccc3)ccc12 + [H]", "bond_dissociation_enthalpy_kj_per_mol": 475.7}